# Isomers of C10H13NO4 (computed, gas phase, 298.15 K, from a machine-learned potential, ±3 kJ/mol)

{"isomer": "COc1ccc(N(CCO)C(=O)O)cc1", "relative_enthalpy_kj_per_mol": 0}
{"isomer": "NC(=O)COCOCOc1ccccc1", "relative_enthalpy_kj_per_mol": 60}
{"isomer": "CO/C(Cc1ccco1)=N/COC(C)=O", "relative_enthalpy_kj_per_mol": 96}
{"isomer": "CO/C(COC(C)=O)=N/Cc1ccco1", "relative_enthalpy_kj_per_mol": 114}
{"isomer": "O=[N+]([O-])c1ccc(C[C@@H](O)CCO)cc1", "relative_enthalpy_kj_per_mol": 270}
{"isomer": "CO[C@@H](CO)Cc1ccc([N+](=O)[O-])cc1", "relative_enthalpy_kj_per_mol": 318}